Computed electron affinities of radicals (gas phase, 298.15 K, machine-learned potential, ±0.6 kcal/mol)

{"radical": "[NH]C(=O)N1CCC(C(=O)O)CC1=O", "anion": "[NH-]C(=O)N1CCC(C(=O)O)CC1=O", "electron_affinity_kcal_per_mol": 69.1}
{"radical": "NC(=O)N1CC[C](C(=O)O)CC1=O", "anion": "NC(=O)N1CC[C-](C(=O)O)CC1=O", "electron_affinity_kcal_per_mol": 47.7}
{"radical": "NC(=O)N1CCC(C([O])=O)CC1=O", "anion": "NC(=O)N1CCC(C(=O)[O-])CC1=O", "electron_affinity_kcal_per_mol": 91.3}
{"radical": "NC(=O)N1CCC(C(=O)O)[CH]C1=O", "anion": "NC(=O)N1CCC(C(=O)O)[CH-]C1=O", "electron_affinity_kcal_per_mol": 56.0}
{"radical": "[CH2]C(=O)OCC=CBr", "anion": "[CH2-]C(=O)OCC=CBr", "electron_affinity_kcal_per_mol": 46.1}
{"radical": "[CH2]C(=O)C1CC(F)OC1=O", "anion": "[CH2-]C(=O)C1CC(F)OC1=O", "electron_affinity_kcal_per_mol": 57.9}
{"radical": "CC(=O)[C]1CC(F)OC1=O", "anion": "CC(=O)[C-]1CC(F)OC1=O", "electron_affinity_kcal_per_mol": 71.3}
{"radical": "[CH2]C(=O)Oc1cc(CC)nc(N)n1", "anion": "[CH2-]C(=O)Oc1cc(CC)nc(N)n1", "electron_affinity_kcal_per_mol": 57.0}
{"radical": "CCc1cc(OC(C)=O)nc([NH])n1", "anion": "CCc1cc(OC(C)=O)nc([NH-])n1", "electron_affinity_kcal_per_mol": 64.8}